One bond to hydrogen stretched or pressed: computed positions (Å) and forces (eV/Å, ±0.009); atoms in the order of the SMILES, hydrogens last

molecule	bond	relaxed length (Å)	length (Å)	force on H, away from its neighbour (eV/Å)	energy above the relaxed shape (eV)
C[S@](=O)[C@@H]1O[C@H]1C#N	C4–H12	1.086	1.413	-4.499	0.998
C=CO[C@H](/C=C\C)c1ccco1	C2–H15	1.081	1.189	-2.804	0.168
Nc1ccc([C@H]2C(=O)OC[C@H]2CC(=O)O)cc1	C6–H22	1.088	1.000	3.776	0.151
N#C[C@](N)(C[SiH3])[N+](=O)[O-]	Si6–H14	1.474	1.916	-3.254	0.990

# C[S@](=O)[C@@H]1O[C@H]1C#N

atom x y z Fx Fy Fz
C1 -0.629 -0.239 2.128 0.044 0.002 0.035
S2 0.419 0.810 1.118 -0.347 0.117 -0.085
O3 -0.169 2.164 1.122 0.095 -0.082 0.055
C4 -0.098 0.049 -0.434 -3.827 0.337 -1.066
O5 0.413 -1.250 -0.662 -0.178 0.224 0.143
C6 0.922 -0.176 -1.460 -0.090 0.092 -0.191
C7 0.544 -0.201 -2.858 0.016 0.009 0.054
N8 0.252 -0.209 -3.976 -0.007 -0.002 -0.043
H9 -1.666 -0.063 1.852 -0.006 0.016 -0.036
H10 -0.461 0.049 3.162 0.008 0.001 0.006
H11 -0.343 -1.278 1.973 0.003 -0.003 -0.004
H12 -1.442 0.296 -0.793 4.293 -0.718 1.142
H13 1.948 0.102 -1.255 -0.003 0.005 -0.011

# C=CO[C@H](/C=C\C)c1ccco1

atom x y z Fx Fy Fz
C1 -2.291 -1.995 0.360 -0.047 -0.023 0.091
C2 -1.884 -1.355 1.458 -1.058 -0.394 2.323
O3 -0.914 -0.417 1.580 -0.102 -0.059 0.092
C4 -0.233 -0.035 0.378 0.001 -0.018 -0.028
C5 0.773 -1.083 -0.004 0.023 -0.025 -0.039
C6 0.957 -1.600 -1.220 -0.044 0.042 0.025
C7 0.205 -1.269 -2.470 -0.006 -0.043 -0.010
C8 0.411 1.277 0.642 0.019 0.011 0.033
C9 0.162 2.526 0.177 -0.012 0.010 -0.022
C10 1.139 3.382 0.781 -0.003 -0.021 0.010
C11 1.899 2.580 1.565 0.002 0.006 -0.007
O12 1.475 1.291 1.491 -0.004 0.006 -0.010
H13 -3.102 -2.699 0.456 0.005 0.003 0.000
H14 -1.843 -1.865 -0.612 0.007 0.016 0.016
H15 -2.386 -1.554 2.517 1.187 0.472 -2.496
H16 -0.972 0.123 -0.410 -0.003 0.002 -0.007
H17 1.402 -1.410 0.814 -0.001 -0.001 0.010
H18 1.737 -2.344 -1.327 0.023 -0.017 -0.001
H19 -0.293 -2.158 -2.862 0.017 0.016 0.007
H20 -0.546 -0.496 -2.324 -0.012 0.012 0.010
H21 0.889 -0.922 -3.243 0.007 0.007 -0.005
H22 -0.622 2.801 -0.507 0.008 0.001 0.009
H23 1.254 4.442 0.651 0.002 0.004 0.000
H24 2.739 2.761 2.208 -0.009 -0.005 -0.001

# Nc1ccc([C@H]2C(=O)OC[C@H]2CC(=O)O)cc1

atom x y z Fx Fy Fz
N1 -1.172 3.848 -1.624 -0.008 0.047 -0.007
C2 -1.037 2.665 -0.899 0.004 -0.025 0.032
C3 -1.741 1.518 -1.269 -0.012 0.003 -0.021
C4 -1.560 0.325 -0.584 -0.001 0.022 0.002
C5 -0.671 0.236 0.488 -0.048 -0.034 -0.084
C6 -0.404 -1.064 1.208 -1.076 -0.691 -3.344
C7 -1.660 -1.921 1.267 -0.026 -0.011 -0.051
O8 -2.607 -1.797 1.983 0.024 0.003 -0.003
O9 -1.585 -2.911 0.335 -0.014 -0.019 -0.012
C10 -0.355 -2.819 -0.393 0.012 0.002 0.013
C11 0.584 -2.000 0.486 -0.007 -0.043 -0.035
C12 1.694 -1.344 -0.308 0.009 0.003 0.004
C13 2.681 -0.623 0.567 -0.009 -0.011 -0.006
O14 2.657 -0.583 1.770 -0.008 0.001 -0.001
O15 3.631 -0.010 -0.162 0.014 0.001 0.003
C16 0.020 1.388 0.861 0.007 0.008 0.022
C17 -0.156 2.585 0.181 -0.002 0.007 -0.015
H18 -2.049 3.941 -2.108 0.009 -0.005 0.006
H19 -0.954 4.682 -1.102 -0.002 -0.022 -0.010
H20 -2.441 1.564 -2.095 0.008 -0.004 0.008
H21 -2.144 -0.538 -0.881 0.005 -0.003 0.002
H22 -0.103 -0.867 2.141 1.145 0.748 3.520
H23 -0.546 -2.325 -1.347 -0.002 0.001 -0.005
H24 -0.002 -3.831 -0.578 -0.002 -0.005 -0.004
H25 1.023 -2.657 1.239 -0.014 0.018 -0.006
H26 1.298 -0.626 -1.027 -0.002 0.004 -0.006
H27 2.251 -2.087 -0.884 -0.003 0.004 0.002
H28 4.225 0.420 0.466 -0.008 0.001 -0.004
H29 0.703 1.348 1.699 0.006 -0.001 0.000
H30 0.391 3.466 0.490 0.002 -0.001 0.002

# N#C[C@](N)(C[SiH3])[N+](=O)[O-]

atom x y z Fx Fy Fz
N1 -1.809 -1.400 1.761 -0.010 -0.028 0.025
C2 -1.291 -0.659 1.042 0.012 0.025 -0.031
C3 -0.631 0.242 0.085 -0.048 -0.050 0.017
N4 -0.963 -0.133 -1.237 0.030 -0.011 -0.023
C5 0.877 0.292 0.295 0.144 0.040 0.051
Si6 1.750 -1.302 -0.227 2.609 0.110 1.124
N7 -1.148 1.685 0.448 0.032 0.003 0.032
O8 -1.222 1.963 1.627 0.001 -0.009 0.007
O9 -1.372 2.428 -0.489 -0.008 0.009 -0.036
H10 -0.555 0.508 -1.903 -0.006 0.004 -0.001
H11 -1.962 -0.172 -1.389 -0.001 -0.004 -0.002
H12 1.084 0.516 1.341 0.004 0.007 -0.009
H13 1.270 1.121 -0.301 0.008 -0.020 0.011
H14 3.512 -1.249 0.525 -2.992 -0.081 -1.276
H15 1.852 -1.363 -1.694 0.114 0.000 0.064
H16 1.011 -2.464 0.289 0.110 0.004 0.046